## Bond strengths of FC(F)C1CSCS1, computed (gas phase, 298.15 K, from a machine-learned potential, ±0.5 kcal/mol)

bond: radicals formed | bond dissociation enthalpy (kcal/mol)
C-F: fluorine atom, [F] + F[CH]C1CSCS1 | 120.3
C-H: F[C](F)C1CSCS1 + hydrogen atom, [H] | 102.6
C-H: FC(F)[C]1CSCS1 + hydrogen atom, [H] | 92.6
C-H: FC(F)C1[CH]SCS1 + hydrogen atom, [H] | 91.9
C-H: FC(F)C1CS[CH]S1 + hydrogen atom, [H] | 87.7
C-C: F[CH]F + [CH]1CSCS1 | 86.5